(AlN)12 clusters by shape (±1.7 kJ/mol), computed

shape: stack of 4 rings of 6 atoms, hollow cage, stack of 3 rings of 8 atoms, stack of 2 rings of 12 atoms, block of 2 × 2 × 6 atoms
neighbours per atom: 3.5, 3.0, 3.3, 3.0, 3.7
length × width × height (Å): 5.8 × 4.0 × 3.5, 5.2 × 5.1 × 4.9, 4.6 × 4.6 × 3.9, 6.7 × 6.7 × 2.1, 9.2 × 2.2 × 2.2
energy above the lowest of the shapes tried (kJ/mol): 218, 0, 299, 667, 554

Lowest (Å):
N 0.345 0.203 2.925
Al 0.060 -1.496 2.289
Al 1.903 0.090 1.960
N 1.760 -1.711 1.630
Al -0.791 1.379 2.234
N -1.431 -2.083 1.527
Al -2.485 -0.711 0.912
N -2.396 0.983 1.435
N 2.511 1.310 0.824
N -0.360 2.735 1.072
Al 1.191 2.454 0.258
Al 1.769 -2.078 -0.106
Al 2.473 0.722 -0.916
N 2.384 -0.972 -1.437
Al -1.202 -2.444 -0.259
N 0.349 -2.725 -1.075
N -2.522 -1.300 -0.826
Al -1.781 2.089 0.103
N -1.773 1.720 -1.632
Al -1.914 -0.081 -1.963
N 1.418 2.095 -1.529
Al -0.072 1.507 -2.291
Al 0.779 -1.369 -2.236
N -0.355 -0.193 -2.928

(BN)8 clusters by shape (from a machine-learned potential, ±0.4 kcal/mol)

| shape | neighbours per atom | length × width × height (Å) | energy above the lowest (kcal/mol) |
| --- | --- | --- | --- |
| flat ring | 2.0 | 6.4 × 6.4 × 0.0 | 0.0 |
| stack of 2 rings of 8 atoms | 3.0 | 3.6 × 3.6 × 1.7 | 93.6 |
| hollow cage | 3.0 | 3.9 × 2.7 × 2.7 | 57.1 |

Lowest (Å):
B (1.20, -2.09, 2.75); B (0.21, 0.87, -0.48); N (1.78, -1.02, 2.26); B (1.50, -0.15, 1.31); N (1.21, 0.71, 0.36); N (-0.79, 1.02, -1.32); N (0.62, -3.17, 3.25); N (-3.03, -0.27, -1.80); B (-3.62, -1.34, -1.31); B (-2.61, -4.31, 1.91); B (-3.91, -3.28, 0.13); B (-0.49, -3.82, 3.00); N (-4.20, -2.41, -0.81); B (-1.91, 0.38, -1.56); N (-3.61, -4.15, 1.07); N (-1.61, -4.47, 2.75)

(CdO)16 clusters by shape (±0.017 eV)

| shape | neighbours per atom | length × width × height (Å) | energy above the lowest of the shapes tried (eV) |
| --- | --- | --- | --- |
| stack of 4 rings of 8 atoms | 3.5 | 6.6 × 5.4 × 5.4 | 0.00 |
| block of 2 × 4 × 4 atoms | 4.0 | 6.8 × 6.8 × 2.4 | 0.17 |
| hollow cage | 3.0 | 7.2 × 6.7 × 6.6 | 0.42 |

Lowest (Å):
Cd 2.406 -0.010 -0.079
O 2.015 2.017 -0.101
Cd -0.008 2.426 -0.069
O -2.035 2.033 -0.088
Cd -2.442 0.009 -0.064
O -2.051 -2.018 -0.092
Cd -0.027 -2.427 -0.074
O 1.999 -2.033 -0.105
O 2.910 -0.014 2.098
Cd 2.062 2.055 2.147
O 0.001 2.920 2.109
Cd -2.067 2.071 2.160
O -2.931 0.009 2.116
Cd -2.083 -2.059 2.156
O -0.022 -2.925 2.104
Cd 2.045 -2.075 2.143
Cd 2.915 -0.015 4.261
O 2.070 2.054 4.310
Cd 0.008 2.917 4.272
O -2.061 2.070 4.323
Cd -2.922 0.007 4.279
O -2.078 -2.063 4.320
Cd -0.016 -2.926 4.268
O 2.053 -2.077 4.307
O 2.866 -0.017 6.510
Cd 1.725 1.703 6.489
O 0.015 2.859 6.520
Cd -1.704 1.716 6.500
O -2.859 0.005 6.527
Cd -1.719 -1.715 6.497
O -0.008 -2.871 6.516
Cd 1.710 -1.727 6.487

(CdS)24 clusters by shape (machine-learned potential, ±0.017 eV)

shape: stack of 6 rings of 8 atoms, irregular, stack of 4 rings of 12 atoms, stack of 8 rings of 6 atoms, block of 2 × 4 × 6 atoms
neighbours per atom: 3.7, 3.3, 3.5, 3.8, 4.2
length × width × height (Å): 13.3 × 6.4 × 6.4, 10.9 × 9.3 × 7.8, 9.7 × 9.7 × 8.0, 18.3 × 5.5 × 4.8, 13.2 × 8.4 × 3.2
energy above the lowest of the shapes tried (eV): 3.94, 0.00, 7.16, 2.90, 4.06

Lowest (Å):
atom,x,y,z
Cd,0.494,0.895,0.999
S,0.144,-0.980,2.633
Cd,-0.031,0.210,4.841
S,0.117,0.362,7.348
S,-0.832,2.739,0.006
Cd,-1.662,3.730,2.038
S,-1.132,2.454,4.200
Cd,0.434,2.819,7.728
Cd,0.875,4.611,0.038
S,-2.330,5.759,3.210
Cd,-1.683,4.707,5.306
S,-0.855,4.927,7.557
S,0.125,7.000,0.282
Cd,-0.175,7.055,2.831
S,0.106,8.361,5.028
Cd,0.855,6.498,6.542
S,2.423,0.141,-0.521
Cd,2.567,-0.939,2.865
S,2.602,0.924,4.661
Cd,2.549,0.293,7.168
Cd,2.562,2.292,-1.450
S,2.522,3.207,1.796
Cd,1.302,3.001,4.053
S,2.374,3.003,9.397
S,2.693,4.609,-1.799
Cd,3.771,4.618,3.545
S,2.552,4.412,5.803
Cd,2.506,5.321,9.048
Cd,2.519,7.322,0.432
S,2.464,6.692,2.939
Cd,2.498,8.557,4.733
S,2.645,7.472,8.122
Cd,4.216,1.116,1.057
S,4.960,-0.747,2.573
Cd,5.241,0.558,4.768
S,4.943,0.613,7.318
S,5.925,2.687,0.043
Cd,6.750,2.911,2.295
S,7.396,1.856,4.389
Cd,4.196,3.002,7.564
Cd,4.633,4.794,-0.129
S,6.205,5.165,3.402
Cd,6.728,3.883,5.563
S,5.900,4.876,7.594
S,4.950,7.252,0.252
Cd,5.098,7.406,2.759
S,4.921,8.594,4.966
Cd,4.570,6.717,6.597

(CsCl)15 clusters by shape (±0.017 eV)

| shape | neighbours per atom | length × width × height (Å) | energy above the lowest of the shapes tried (eV) |
| --- | --- | --- | --- |
| stack of 3 rings of 10 atoms | 3.3 | 10.9 × 10.5 × 6.6 | 1.97 |
| stack of 5 rings of 6 atoms | 3.6 | 13.4 × 6.7 × 5.9 | 0.76 |
| block of 2 × 3 × 5 atoms | 3.9 | 13.6 × 6.8 × 3.5 | 0.00 |

Lowest (Å):
atom,x,y,z
Cs,0.111,0.256,0.402
Cl,0.130,0.154,3.682
Cs,0.068,0.152,7.046
Cl,0.141,0.139,10.409
Cs,0.114,0.226,13.689
Cl,0.128,3.543,0.291
Cs,0.066,3.536,3.683
Cl,0.113,3.532,7.054
Cs,0.057,3.521,10.425
Cl,0.121,3.513,13.818
Cs,0.113,6.830,0.419
Cl,0.138,6.919,3.698
Cs,0.065,6.912,7.060
Cl,0.123,6.904,10.424
Cs,0.098,6.800,13.704
Cl,3.301,0.247,0.411
Cs,3.501,0.144,3.697
Cl,3.376,0.168,7.046
Cs,3.511,0.144,10.394
Cl,3.304,0.228,13.680
Cs,3.536,3.542,0.258
Cl,3.460,3.534,3.648
Cs,3.545,3.536,7.055
Cl,3.451,3.532,10.460
Cs,3.528,3.524,13.848
Cl,3.303,6.838,0.424
Cs,3.509,6.922,3.710
Cl,3.373,6.904,7.060
Cs,3.493,6.921,10.411
Cl,3.288,6.820,13.696

(PbS)6 clusters by shape (±1.7 kJ/mol)

| shape | neighbours per atom | length × width × height (Å) | energy above the lowest (kJ/mol) |
| --- | --- | --- | --- |
| bent sheet | 2.7 | 8.6 × 3.2 × 3.0 | 102 |
| block of 2 × 2 × 3 atoms | 3.3 | 5.8 × 2.8 × 2.7 | 0 |
| six-sided drum | 3.0 | 5.5 × 4.8 × 2.9 | 27 |

Lowest (Å):
Pb (-0.03, -0.01, -0.28); S (-0.05, -0.04, 2.56); Pb (0.00, -0.00, 5.40); S (-0.03, 2.60, -0.33); Pb (-0.12, 2.68, 2.56); S (-0.01, 2.60, 5.45); S (2.58, -0.03, -0.33); Pb (2.67, -0.12, 2.55); S (2.60, -0.02, 5.44); Pb (2.57, 2.57, -0.28); S (2.60, 2.59, 2.55); Pb (2.59, 2.58, 5.38)